Enthalpies of isomers, calculated (isolated molecules, 298.15 K):

C5H11BN6O4 (±0.011 eV):

isomer	enthalpy above the lowest of these (eV)
CN(C/C=N/OB(O)O)[C@@H](N)c1nnno1	0.000
CN(C/C=N\OB(O)O)[C@@H](N)c1nnno1	0.002

C8H11N3O4S (±0.011 eV):

isomer	enthalpy above the lowest of these (eV)
N#C[C@@H]1C[C@@](CO)(S(N)(=O)=O)C[C@@]1(O)C#N	0.000
N#C[C@@H]1C[C@@](CO)(S(N)(=O)=O)C[C@]1(O)C#N	0.030
N#C[C@@H]1C[C@](CO)(S(N)(=O)=O)C[C@@]1(O)C#N	0.066
N#C[C@@H]1C[C@](CO)(S(N)(=O)=O)C[C@]1(O)C#N	0.127

C14H17N3OS (±0.04 eV):

isomer	enthalpy above the lowest of these (eV)
S[C@@H]1CCCN[C@@H]1COc1nncc2ccccc12	0.000
O[C@@H](c1cnns1)[C@@H]1CCCc2ccncc2CC1	0.167
CC(C)(C)c1cc(CCO)c(C#CSCC#N)nn1	2.073

C15H18S (±0.011 eV):

isomer	enthalpy above the lowest of these (eV)
C=C[C@@H](Cc1ccccc1)S/C=C/C(=C)C	0.000
C=C[C@@H](Cc1ccccc1)S/C=C\C(=C)C	0.066

C17H23N3O3 (±0.014 eV):

isomer	enthalpy above the lowest of these (eV)
COc1cc(/C(CC2CCC2)=N/[C@H]2C[C@H](C(=O)OC)C2)cnn1	0.000
COc1cc(/C(CC2CCC2)=N/[C@H]2C[C@@H](C(=O)OC)C2)cnn1	0.013
COc1cc(/C(CC2CCC2)=N\[C@H]2C[C@@H](C(=O)OC)C2)cnn1	0.034
COc1cc(/C(CC2CCC2)=N\[C@H]2C[C@H](C(=O)OC)C2)cnn1	0.048

C6H12O3 (±0.018 eV):

isomer	enthalpy above the lowest of these (eV)
OCC[C@@H]1O[C@H]1CCO	0.000
CC(C)(C)[C@@H]1OCOO1	1.460
CC(C)(C)[C@@H]1COOO1	3.636